Calculated positions (Å), relaxed molecules. Atoms in the order of the SMILES, hydrogens last

OC/C(Cc1ccncc1)=N\O:

Bonds of each atom but hydrogen, with their lengths:
O1: C2 1.412, H13 0.960
C2: O1 1.412, C3 1.509, H14 1.093, H15 1.089
C3: C2 1.509, C4 1.498, N11 1.278
C4: C3 1.498, C5 1.510, H16 1.089, H17 1.090
C5: C4 1.510, C6 1.393, C10 1.392
C6: C5 1.393, C7 1.390, H18 1.081
C7: C6 1.390, N8 1.337, H19 1.081
N8: C7 1.337, C9 1.335
C9: N8 1.335, C10 1.391, H20 1.083
C10: C5 1.392, C9 1.391, H21 1.081
N11: C3 1.278, O12 1.409
O12: N11 1.409, H22 0.958

Double bond: C3=N11
Aromatic bonds: C5:C6, C5:C10, C6:C7, C7:N8, N8:C9, C9:C10

C3=N11 Z: C2 and O12 on the same side

O1: at (1.032, -1.314, -1.702)
C2: at (1.247, -1.805, -0.396)
C3: at (1.397, -0.711, 0.632)
C4: at (1.174, 0.721, 0.252)
C5: at (-0.274, 0.986, -0.084)
C6: at (-1.285, 0.674, 0.822)
C7: at (-2.606, 0.935, 0.478)
N8: at (-2.981, 1.470, -0.688)
C9: at (-2.007, 1.763, -1.552)
C10: at (-0.657, 1.542, -1.301)
N11: at (1.690, -0.943, 1.854)
O12: at (1.844, -2.328, 2.064)
H13: at (0.129, -0.994, -1.765)
H14: at (0.454, -2.488, -0.080)
H15: at (2.167, -2.387, -0.421)
H16: at (1.477, 1.342, 1.094)
H17: at (1.795, 0.970, -0.609)
H18: at (-1.046, 0.236, 1.781)
H19: at (-3.403, 0.703, 1.171)
H20: at (-2.322, 2.194, -2.494)
H21: at (0.084, 1.798, -2.046)
H22: at (2.092, -2.367, 2.989)

Cc1ccc([C@@H]2CC[C@@H](CCO)C2=O)cc1:

Bonds of each atom but hydrogen, with their lengths:
C1: C2 1.503, H17 1.090, H18 1.089, H19 1.089
C2: C1 1.503, C3 1.394, C16 1.392
C3: C2 1.394, C4 1.389, H20 1.083
C4: C3 1.389, C5 1.395, H21 1.084
C5: C4 1.395, C6 1.499, C15 1.392
C6: C5 1.499, C7 1.533, C13 1.528, H22 1.097
C7: C6 1.533, C8 1.532, H23 1.092, H24 1.088
C8: C7 1.532, C9 1.528, H25 1.091, H26 1.089
C9: C8 1.528, C10 1.523, C13 1.526, H27 1.097
C10: C9 1.523, C11 1.520, H28 1.092, H29 1.093
C11: C10 1.520, O12 1.418, H30 1.095, H31 1.089
O12: C11 1.418, H32 0.962
C13: C6 1.528, C9 1.526, O14 1.208
O14: C13 1.208
C15: C5 1.392, C16 1.391, H33 1.083
C16: C2 1.392, C15 1.391, H34 1.082

Double bond: C13=O14
Aromatic bonds: C2:C3, C2:C16, C3:C4, C4:C5, C5:C15, C15:C16

C9 [C@@H]: H27, C10, C13 clockwise seen from C8

C1: at (2.164, 3.664, 3.427)
C2: at (1.587, 2.553, 2.595)
C3: at (1.925, 2.407, 1.251)
C4: at (1.367, 1.399, 0.476)
C5: at (0.449, 0.503, 1.024)
C6: at (-0.133, -0.603, 0.197)
C7: at (0.818, -1.742, -0.190)
C8: at (0.110, -2.416, -1.370)
C9: at (-0.407, -1.236, -2.192)
C10: at (-1.557, -1.466, -3.163)
C11: at (-2.747, -2.173, -2.536)
O12: at (-3.134, -1.602, -1.297)
C13: at (-0.719, -0.170, -1.146)
O14: at (-1.329, 0.851, -1.357)
C15: at (0.108, 0.649, 2.366)
C16: at (0.672, 1.657, 3.141)
H17: at (1.466, 4.499, 3.494)
H18: at (2.373, 3.327, 4.441)
H19: at (3.090, 4.039, 2.994)
H20: at (2.633, 3.094, 0.804)
H21: at (1.642, 1.317, -0.569)
H22: at (-0.987, -1.041, 0.728)
H23: at (1.773, -1.322, -0.513)
H24: at (1.014, -2.417, 0.640)
H25: at (-0.725, -3.010, -0.996)
H26: at (0.765, -3.073, -1.941)
H27: at (0.438, -0.818, -2.753)
H28: at (-1.218, -2.048, -4.022)
H29: at (-1.872, -0.490, -3.541)
H30: at (-3.584, -2.176, -3.242)
H31: at (-2.508, -3.212, -2.313)
H32: at (-3.262, -0.658, -1.428)
H33: at (-0.606, -0.034, 2.810)
H34: at (0.393, 1.746, 4.183)

C#C/C=C/[C@@H](O)c1ccc(C#N)cc1:

Bonds of each atom but hydrogen, with their lengths:
C1: C2 1.207, H15 1.063
C2: C1 1.207, C3 1.425
C3: C2 1.425, C4 1.339, H16 1.085
C4: C3 1.339, C5 1.499, H17 1.082
C5: C4 1.499, O6 1.420, C7 1.510, H18 1.096
O6: C5 1.420, H19 0.959
C7: C5 1.510, C8 1.395, C14 1.391
C8: C7 1.395, C9 1.384, H20 1.083
C9: C8 1.384, C10 1.397, H21 1.081
C10: C9 1.397, C11 1.435, C13 1.395
C11: C10 1.435, N12 1.158
N12: C11 1.158
C13: C10 1.395, C14 1.389, H22 1.081
C14: C7 1.391, C13 1.389, H23 1.078

Double bond: C3=C4
Triple bonds: C1#C2, C11#N12
Aromatic bonds: C7:C8, C7:C14, C8:C9, C9:C10, C10:C13, C13:C14

C5 [C@@H]: H18, O6, C7 clockwise seen from C4
C3=C4 E: C2 and C5 on opposite sides

C1: at (-0.935, -4.992, -0.248)
C2: at (-1.216, -3.827, -0.106)
C3: at (-1.571, -2.455, 0.045)
C4: at (-0.821, -1.563, 0.704)
C5: at (-1.219, -0.125, 0.852)
O6: at (-1.372, 0.214, 2.222)
C7: at (-0.172, 0.785, 0.255)
C8: at (0.020, 0.777, -1.127)
C9: at (0.980, 1.584, -1.712)
C10: at (1.768, 2.410, -0.907)
C11: at (2.767, 3.248, -1.506)
N12: at (3.572, 3.923, -1.992)
C13: at (1.582, 2.422, 0.475)
C14: at (0.613, 1.611, 1.052)
H15: at (-0.678, -6.016, -0.368)
H16: at (-2.504, -2.140, -0.411)
H17: at (0.112, -1.858, 1.166)
H18: at (-2.161, 0.036, 0.316)
H19: at (-1.964, -0.430, 2.616)
H20: at (-0.587, 0.130, -1.749)
H21: at (1.128, 1.579, -2.783)
H22: at (2.195, 3.066, 1.089)
H23: at (0.460, 1.621, 2.119)

C#CCSCOC(C)=O:

Bonds of each atom but hydrogen, with their lengths:
C1: C2 1.204, H10 1.061
C2: C1 1.204, C3 1.456
C3: C2 1.456, S4 1.818, H11 1.089, H12 1.089
S4: C3 1.818, C5 1.779
C5: S4 1.779, O6 1.435, H13 1.089, H14 1.087
O6: C5 1.435, C7 1.351
C7: O6 1.351, C8 1.499, O9 1.203
C8: C7 1.499, H15 1.085, H16 1.084, H17 1.089
O9: C7 1.203

Double bond: C7=O9
Triple bond: C1#C2

C1: at (-3.288, 0.650, 0.042)
C2: at (-2.468, 0.576, -0.837)
C3: at (-1.438, 0.487, -1.862)
S4: at (-0.100, 1.698, -1.638)
C5: at (0.429, 1.236, -0.004)
O6: at (1.013, -0.074, -0.040)
C7: at (1.576, -0.461, 1.125)
C8: at (2.112, -1.857, 1.025)
O9: at (1.616, 0.240, 2.102)
H10: at (-4.024, 0.716, 0.804)
H11: at (-1.854, 0.699, -2.846)
H12: at (-1.008, -0.513, -1.884)
H13: at (-0.411, 1.238, 0.689)
H14: at (1.164, 1.969, 0.318)
H15: at (2.614, -2.005, 0.074)
H16: at (2.787, -2.041, 1.853)
H17: at (1.279, -2.556, 1.079)